# Geometry and vibrations (computed, gas phase, Å, at the energy minimum)

## CSC1(NN)CCCC1, C6H14N2S

Vibrational wavenumbers, cm⁻¹: 35, 86, 126, 148, 179, 209, 247, 297, 329, 350, 420, 466, 563, 628, 648, 744, 771, 810, 841, 890, 908, 968, 973, 976, 981, 986, 1052, 1068, 1114, 1184, 1203, 1222, 1238, 1257, 1270, 1311, 1326, 1329, 1347, 1353, 1368, 1477, 1488, 1490, 1498, 1501, 1507, 1523, 1680, 3041, 3044, 3048, 3067, 3076, 3096, 3101, 3111, 3127, 3127, 3144, 3409, 3526, 3558
Zero-point energy: 537 kJ/mol
Entropy at 298.15 K (vibrations below 60 cm^-1 counted as 60): 415.9 J/(mol K)
Rotational constants (GHz): 1.776, 1.258, 0.997

23
C6H14N2S
C -1.5027 2.0223 -0.9119
S 0.1967 1.5794 -0.5162
C -0.0517 -0.0230 0.3767
N -0.8559 0.0901 1.5714
N -0.4688 1.1023 2.4928
C -0.6222 -1.0941 -0.5497
C 0.5390 -1.4760 -1.4727
C 1.8254 -1.1750 -0.6661
C 1.3578 -0.5480 0.6581
H -2.1154 2.0712 -0.0130
H -1.4681 3.0135 -1.3572
H -1.9428 1.3328 -1.6285
H -1.8212 0.2647 1.3262
H 0.2385 0.7046 3.0957
H -0.0405 1.8739 1.9833
H -0.9069 -1.9361 0.0851
H -1.5119 -0.7691 -1.0880
H 0.4760 -2.5197 -1.7748
H 0.5146 -0.8716 -2.3769
H 2.4623 -0.4843 -1.2146
H 2.4092 -2.0746 -0.4815
H 1.2555 -1.3072 1.4358
H 2.0330 0.2236 1.0260

## N#CCC(O)(O)c1ccc([N+](=O)[O-])cc1, C9H8N2O4

Vibrational wavenumbers, cm⁻¹: 31, 51, 56, 72, 127, 164, 184, 254, 281, 332, 346, 356, 372, 419, 421, 446, 487, 497, 530, 542, 594, 638, 703, 714, 770, 794, 860, 865, 878, 918, 927, 990, 995, 1006, 1036, 1102, 1112, 1133, 1136, 1196, 1214, 1272, 1310, 1325, 1346, 1363, 1386, 1425, 1442, 1464, 1534, 1589, 1652, 1657, 2299, 3086, 3142, 3204, 3224, 3238, 3239, 3777, 3811
Zero-point energy: 439 kJ/mol
Entropy at 298.15 K (vibrations below 60 cm^-1 counted as 60): 484.7 J/(mol K)
Rotational constants (GHz): 1.961, 0.264, 0.252

23
C9H8N2O4
N 2.4579 -2.1637 3.7128
C 1.8079 -1.9840 2.7739
C 1.0340 -1.6607 1.5782
C 0.6837 -0.1633 1.5601
O -0.2052 0.0188 2.6301
O 1.8244 0.6285 1.7090
C 0.0501 0.1928 0.2290
C -1.2872 -0.1350 0.0088
C -1.8872 0.1413 -1.2115
C -1.1254 0.7493 -2.1965
N -1.7521 1.0485 -3.4919
O -2.9222 0.7299 -3.6398
O -1.0631 1.5952 -4.3395
C 0.2039 1.0871 -2.0050
C 0.7933 0.8002 -0.7806
H 1.6260 -1.8994 0.6969
H 0.1185 -2.2481 1.5568
H -0.4066 0.9582 2.6811
H 2.2521 0.3764 2.5356
H -1.8622 -0.5944 0.7999
H -2.9202 -0.0990 -1.4052
H 0.7541 1.5639 -2.8002
H 1.8256 1.0574 -0.6020

## O=C(CC(F)F)C[C@H](O)c1ccc(F)cc1, C11H11F3O2

Vibrational wavenumbers, cm⁻¹: 13, 24, 45, 58, 78, 88, 135, 179, 217, 230, 290, 328, 388, 399, 421, 436, 442, 469, 531, 536, 550, 566, 591, 644, 656, 729, 788, 832, 844, 852, 864, 912, 925, 959, 984, 1024, 1033, 1036, 1107, 1116, 1130, 1140, 1163, 1176, 1206, 1227, 1243, 1257, 1266, 1305, 1321, 1339, 1360, 1396, 1407, 1424, 1430, 1444, 1454, 1475, 1556, 1646, 1662, 1760, 3013, 3028, 3073, 3078, 3119, 3145, 3172, 3209, 3216, 3223, 3793
Zero-point energy: 539 kJ/mol
Entropy at 298.15 K (vibrations below 60 cm^-1 counted as 60): 519.7 J/(mol K)
Rotational constants (GHz): 1.168, 0.195, 0.177

27
C11H11F3O2
O 0.5862 -0.3404 2.9055
C -0.1120 0.3949 2.2372
C -1.0851 1.3360 2.9221
C -2.1539 0.5295 3.6145
F -3.0256 1.3560 4.2396
F -2.8621 -0.1708 2.6838
C -0.0809 0.4068 0.7342
C 0.8407 -0.6542 0.1402
O 2.1717 -0.4482 0.5707
C 0.7991 -0.6011 -1.3643
C 1.7999 0.0423 -2.0867
C 1.7277 0.1287 -3.4734
C 0.6435 -0.4363 -4.1174
F 0.5692 -0.3590 -5.4567
C -0.3648 -1.0886 -3.4312
C -0.2758 -1.1672 -2.0470
H -1.5652 2.0142 2.2192
H -0.5451 1.9084 3.6745
H -1.7602 -0.1788 4.3402
H 0.2426 1.4005 0.4079
H -1.1082 0.2855 0.3785
H 0.4909 -1.6389 0.4676
H 2.1648 -0.5863 1.5233
H 2.6437 0.4627 -1.5609
H 2.4974 0.6184 -4.0509
H -1.1880 -1.5284 -3.9740
H -1.0507 -1.6857 -1.4965

## C=Cc1cc(NC(=O)c2nnc(NO)o2)oc1S(N)(=O)=O, C9H9N5O6S

Vibrational wavenumbers, cm⁻¹: 22, 28, 36, 45, 61, 87, 96, 118, 127, 140, 145, 181, 197, 210, 216, 276, 290, 321, 330, 343, 399, 407, 414, 426, 461, 504, 538, 548, 567, 582, 602, 615, 642, 651, 680, 690, 749, 766, 785, 797, 820, 887, 895, 900, 939, 991, 1016, 1024, 1030, 1034, 1046, 1077, 1092, 1098, 1174, 1185, 1214, 1224, 1277, 1326, 1350, 1394, 1418, 1427, 1444, 1450, 1503, 1563, 1577, 1590, 1598, 1632, 1650, 1690, 1774, 3158, 3216, 3251, 3302, 3545, 3547, 3584, 3664, 3818
Zero-point energy: 541 kJ/mol
Entropy at 298.15 K (vibrations below 60 cm^-1 counted as 60): 614.9 J/(mol K)
Rotational constants (GHz): 0.716, 0.105, 0.094

30
C9H9N5O6S
C -1.6888 -1.0916 4.2197
C -1.0102 -1.9572 3.4604
C -0.4467 -1.6051 2.1643
C -0.4991 -0.3138 1.5304
C 0.1518 -0.4603 0.3509
N 0.4476 0.3873 -0.6952
C 0.0667 1.6947 -0.7285
O -0.5708 2.2638 0.1285
C 0.5322 2.3686 -1.9657
N 1.2089 1.8468 -2.9307
N 1.3655 2.8515 -3.8849
C 0.7816 3.8870 -3.3730
N 0.7825 5.1726 -3.8655
O -0.5295 5.7158 -3.8602
O 0.2279 3.6709 -2.1666
O 0.6121 -1.7156 0.1731
C 0.2378 -2.4083 1.2951
S 0.7256 -4.0746 1.3330
N -0.1483 -4.7512 0.1266
O 2.0882 -4.1507 0.9299
O 0.2674 -4.5860 2.5821
H -2.0880 -1.3957 5.1753
H -1.8607 -0.0694 3.9131
H -0.8529 -2.9719 3.7940
H -0.9455 0.5914 1.8935
H 0.9832 0.0245 -1.4704
H 1.1041 5.1638 -4.8252
H -0.4586 6.4516 -3.2462
H -0.9261 -5.2949 0.4689
H 0.4419 -5.2441 -0.5265

## C[C@H](C=O)CCS, C5H10OS

Vibrational wavenumbers, cm⁻¹: 48, 102, 128, 185, 222, 230, 300, 310, 357, 483, 636, 684, 750, 841, 883, 918, 938, 1014, 1026, 1112, 1122, 1170, 1206, 1263, 1307, 1320, 1374, 1398, 1409, 1430, 1477, 1485, 1506, 1511, 1776, 2699, 2914, 3024, 3033, 3038, 3074, 3084, 3112, 3125, 3134
Zero-point energy: 372 kJ/mol
Entropy at 298.15 K (vibrations below 60 cm^-1 counted as 60): 387.6 J/(mol K)
Rotational constants (GHz): 3.168, 1.258, 1.068

17
C5H10OS
C -0.2998 1.9341 -0.5794
C 0.0087 0.6624 0.2140
C 1.3364 0.8505 0.9012
O 2.3151 0.1655 0.7221
C -0.0205 -0.5811 -0.6597
C 0.0143 -1.8919 0.1146
S -1.4184 -2.1588 1.1983
H -1.3117 1.8927 -0.9775
H -0.2195 2.8232 0.0459
H 0.3921 2.0422 -1.4149
H -0.7378 0.5685 1.0101
H 1.3795 1.7081 1.5988
H -0.9187 -0.5546 -1.2807
H 0.8398 -0.5583 -1.3327
H 0.0979 -2.7369 -0.5645
H 0.8770 -1.9209 0.7774
H -2.3344 -2.2447 0.2269

## N=C/C=C\c1ccc(C(F)(F)F)cc1, C10H8F3N

Vibrational wavenumbers, cm⁻¹: 2, 43, 62, 94, 151, 175, 216, 266, 285, 343, 399, 409, 426, 455, 510, 585, 593, 603, 640, 689, 736, 758, 780, 826, 857, 863, 887, 981, 995, 997, 1036, 1054, 1091, 1130, 1135, 1179, 1190, 1206, 1209, 1235, 1288, 1332, 1345, 1360, 1411, 1435, 1452, 1554, 1616, 1633, 1667, 1682, 3132, 3148, 3166, 3186, 3199, 3207, 3219, 3418
Zero-point energy: 422 kJ/mol
Entropy at 298.15 K (vibrations below 60 cm^-1 counted as 60): 463.5 J/(mol K)
Rotational constants (GHz): 1.762, 0.296, 0.273

22
C10H8F3N
N 4.1147 -1.5169 0.6074
C 3.0300 -0.9802 0.1949
C 2.9362 0.2646 -0.5680
C 1.8026 0.9121 -0.8890
C 0.4376 0.5741 -0.4576
C 0.1473 0.1714 0.8477
C -1.1554 -0.1323 1.2244
C -2.1821 -0.0295 0.2958
C -3.6009 -0.3146 0.6887
F -3.6814 -0.9900 1.8375
F -4.2360 -1.0337 -0.2447
F -4.3044 0.8163 0.8470
C -1.9147 0.3911 -1.0043
C -0.6152 0.6988 -1.3715
H 4.9138 -0.9340 0.3525
H 2.1052 -1.5110 0.4036
H 3.8763 0.6602 -0.9365
H 1.8830 1.7724 -1.5435
H 0.9388 0.1205 1.5812
H -1.3699 -0.4409 2.2364
H -2.7190 0.4751 -1.7211
H -0.4065 1.0267 -2.3808